# Computed torsional energies (gas phase, the rest relaxed at each angle, atoms numbered as in the SMILES, hydrogens last, from a machine-learned potential, ±0.004 eV)

## SCc1ccccc1

S1-C2-C3-C4 angle (degrees),torsional energy (eV)
0,0.055
30,0.030
60,0.003
90,0.006
120,0.003
150,0.028
180,0.055
210,0.028
240,0.003
270,0.006
300,0.003
330,0.030

## C#C/C=C/C=N/[S@@](C)=O

C5-N6-S7-C8 angle (degrees),torsional energy (eV)
0,0.454
30,0.417
60,0.372
90,0.287
120,0.241
150,0.249
180,0.247
210,0.092
240,0.000
270,0.115
300,0.360
330,0.497